## Isomers, computed (isolated molecules, 298.15 K, ±0.016 eV)

### C15H16O2

isomer: ΔH relative to the lowest isomer listed (eV)
- C#C[C@@H]1CC[C@H](c2ccccc2)[C@@H](C(=O)O)C1: 0.000
- C#C[C@@H]1CC[C@@H](c2ccccc2)[C@H](C(=O)O)C1: 0.013
- C#C[C@@H]1CC[C@@H](c2ccccc2)[C@@H](C(=O)O)C1: 0.083
- C#C[C@@H]1CC[C@H](c2ccccc2)[C@H](C(=O)O)C1: 0.167

### C4H4F2N2O3

- O=C1N[C@@H](C(F)F)[C@@H]1[N+](=O)[O-]: 0.000
- O=C(CC(F)F)/N=C\[N+](=O)[O-]: 0.171
- O=C(C[N+](=O)[O-])/N=C/C(F)F: 0.294